**Computed conformers (isolated molecules, atoms numbered as in the SMILES, hydrogens last, ±0.4 kJ/mol)**

**Nc1scnc1/C=N/[C@H]1C[C@H]2CCO[C@@]23CCC[C@@H]3N1**

conformer: shape, ΔE (kJ/mol)
1: H21-N1-C2-S3 -172°; N5-C6-C7-N8 179°; C7-N8-C9-C10 -132°; hydrogen bond N1-H···N8 2.05 Å, 0.00
2: H21-N1-C2-S3 33°; N5-C6-C7-N8 -179°; C7-N8-C9-C10 -131°; hydrogen bond N1-H···N8 2.05 Å, 0.18
3: H21-N1-C2-S3 35°; N5-C6-C7-N8 178°; C7-N8-C9-C10 101°; hydrogen bond N1-H···N8 2.05 Å, 4.13
4: H21-N1-C2-S3 171°; N5-C6-C7-N8 -179°; C7-N8-C9-C10 111°; hydrogen bond N1-H···N8 2.06 Å, 6.18

**Nc1scnc1/C=N\[C@H]1C[C@H]2CCO[C@@]23CCC[C@H]3N1**

1: H21-N1-C2-S3 -35°; N5-C6-C7-N8 -146°; C7-N8-C9-C10 131°; N8 on C9 equatorial; C12 on C11 equatorial; O14 on C15 equatorial; C16 on C15 axial; C18 on C19 equatorial; hydrogen bond N1-H···N20 1.92 Å, 0.00
2: H21-N1-C2-S3 45°; N5-C6-C7-N8 29°; C7-N8-C9-C10 149°; N8 on C9 equatorial; C12 on C11 equatorial; O14 on C15 equatorial; C16 on C15 axial; C18 on C19 equatorial, 20.87
3: H21-N1-C2-S3 -19°; N5-C6-C7-N8 27°; C7-N8-C9-C10 150°; N8 on C9 equatorial; C12 on C11 equatorial; O14 on C15 equatorial; C16 on C15 axial; C18 on C19 equatorial, 20.88
4: H21-N1-C2-S3 -17°; N5-C6-C7-N8 23°; C7-N8-C9-C10 152°; N8 on C9 equatorial; C12 on C11 equatorial; O14 on C15 equatorial; C16 on C15 axial; C18 on C19 equatorial, 21.05
5: H21-N1-C2-S3 -150°; N5-C6-C7-N8 134°; C7-N8-C9-C10 -33°; N8 on C9 equatorial; C12 on C11 equatorial; O14 on C15 equatorial; C16 on C15 axial; C18 on C19 equatorial; hydrogen bond N1-H···N20 1.96 Å, 22.23

**CCO[C@H]1CC[C@@H]2SCC[C@H]2C1**

1: C1-C2-O3-C4 -172°; C2-O3-C4-C5 166°; O3 on C4 equatorial; S8 on C7 equatorial; C10 on C11 equatorial, 0.00
2: C1-C2-O3-C4 177°; C2-O3-C4-C5 75°; O3 on C4 equatorial; S8 on C7 equatorial; C10 on C11 equatorial, 0.00
3: C1-C2-O3-C4 84°; C2-O3-C4-C5 85°; O3 on C4 equatorial; S8 on C7 equatorial; C10 on C11 equatorial, 4.69
4: C1-C2-O3-C4 -84°; C2-O3-C4-C5 153°; O3 on C4 equatorial; S8 on C7 equatorial; C10 on C11 equatorial, 4.84

**OCCC[P@H]S**

1: H7-O1-C2-C3 179°; O1-C2-C3-C4 61°; C2-C3-C4-P5 -179°; C3-C4-P5-S6 -78°; C4-P5-S6-H15 122°, 0.00
2: H7-O1-C2-C3 -180°; O1-C2-C3-C4 -62°; C2-C3-C4-P5 -177°; C3-C4-P5-S6 -72°; C4-P5-S6-H15 -49°, 5.06
3: H7-O1-C2-C3 -179°; O1-C2-C3-C4 63°; C2-C3-C4-P5 178°; C3-C4-P5-S6 56°; C4-P5-S6-H15 -56°, 5.56
4: H7-O1-C2-C3 87°; O1-C2-C3-C4 -53°; C2-C3-C4-P5 -48°; C3-C4-P5-S6 -67°; C4-P5-S6-H15 -49°, 6.56
5: H7-O1-C2-C3 -162°; O1-C2-C3-C4 60°; C2-C3-C4-P5 67°; C3-C4-P5-S6 -89°; C4-P5-S6-H15 -43°, 6.96

**O=C(O)[C@H]1CCC=C[C@@H]1CO**

1: O1-C2-O3-H12 -1°; O1-C2-C4-C5 -94°; C8-C9-C10-O11 -175°; C9-C10-O11-H23 -51°, 0.00
2: O1-C2-O3-H12 1°; O1-C2-C4-C5 -100°; C8-C9-C10-O11 63°; C9-C10-O11-H23 70°, 5.28
3: O1-C2-O3-H12 -1°; O1-C2-C4-C5 -46°; C8-C9-C10-O11 172°; C9-C10-O11-H23 77°, 6.74
4: O1-C2-O3-H12 0°; O1-C2-C4-C5 8°; C8-C9-C10-O11 175°; C9-C10-O11-H23 -65°, 7.40
5: O1-C2-O3-H12 1°; O1-C2-C4-C5 -97°; C8-C9-C10-O11 61°; C9-C10-O11-H23 177°, 7.84

**C[C@H](c1csnn1)C1CCCCCC1**

1: C1-C2-C3-C4 141°; C1-C2-C8-C9 -159°, 0.00
2: C1-C2-C3-C4 112°; C1-C2-C8-C9 -53°, 0.65
3: C1-C2-C3-C4 -10°; C1-C2-C8-C9 64°, 1.55
4: C1-C2-C3-C4 -66°; C1-C2-C8-C9 -50°, 2.44
5: C1-C2-C3-C4 135°; C1-C2-C8-C9 -173°, 3.23